A distorted molecule, computed forces (hartree/bohr, ±0.00018) and positions (bohr). Atoms in the order of the SMILES, hydrogens last

C/C(=C\CN)CO:

Energy above the relaxed shape: 0.0196 hartree

18
forces, positions
C -0.0096 -0.0620 -0.0172 2.336 -1.226 -1.975
C -0.0004 -0.0032 -0.0016 1.038 -0.771 0.502
C 0.0008 -0.0007 -0.0009 -0.477 1.183 1.050
C -0.0004 0.0003 -0.0002 -1.196 3.327 -0.642
N -0.0001 0.0001 0.0001 -3.949 3.386 -0.932
C -0.0004 -0.0008 -0.0001 1.537 -2.735 2.494
O -0.0005 0.0003 0.0009 0.646 -5.172 1.775
H -0.0005 -0.0039 -0.0011 4.370 -0.945 -1.772
H -0.0009 -0.0029 -0.0015 1.666 0.006 -3.471
H 0.0108 0.0732 0.0217 1.997 -3.573 -2.671
H 0.0001 0.0000 0.0003 -1.321 1.254 2.917
H 0.0002 -0.0002 -0.0003 -0.174 3.223 -2.433
H 0.0001 0.0001 -0.0001 -0.641 5.095 0.264
H 0.0000 -0.0001 -0.0001 -4.534 1.825 -1.866
H 0.0001 -0.0001 0.0002 -4.478 4.893 -1.981
H 0.0002 -0.0001 0.0000 3.564 -2.969 2.772
H 0.0001 0.0000 0.0000 0.703 -2.148 4.289
H 0.0004 0.0000 0.0000 -1.151 -5.046 1.563